Bond strengths, calculated (gas phase, 298.15 K, ±0.5 kcal/mol)

C=CCCC(O)c1ccc(C(F)(F)F)cc1

| bond | radicals formed | bond dissociation enthalpy (kcal/mol) |
| --- | --- | --- |
| C-C | vinyl radical ([CH]=C) + [CH2]CC(O)c1ccc(C(F)(F)F)cc1 | 100.7 |
| C-C | allyl radical ([CH2]C=C) + [CH2]C(O)c1ccc(C(F)(F)F)cc1 | 76.8 |
| C-C | [CH2]CC=C + O[CH]c1ccc(C(F)(F)F)cc1 | 75.3 |
| C-O | C=CCC[CH]c1ccc(C(F)(F)F)cc1 + hydroxyl radical ([OH]) | 84.4 |
| C-C | C=CCC[CH]O + FC(F)(F)c1cc[c]cc1 | 99.8 |
| C-C | C=CCCC(O)c1cc[c]cc1 + F[C](F)F | 110.7 |
| C-F | C=CCCC(O)c1ccc([C](F)F)cc1 + fluorine atom ([F]) | 119.2 |
| C-H | [CH]=CCCC(O)c1ccc(C(F)(F)F)cc1 + hydrogen atom ([H]) | 111.4 |
| C-H | C=[C]CCC(O)c1ccc(C(F)(F)F)cc1 + hydrogen atom ([H]) | 107.6 |
| C-H | C=C[CH]CC(O)c1ccc(C(F)(F)F)cc1 + hydrogen atom ([H]) | 86.0 |
| C-H | C=CC[CH]C(O)c1ccc(C(F)(F)F)cc1 + hydrogen atom ([H]) | 100.3 |
| C-H | C=CCC[C](O)c1ccc(C(F)(F)F)cc1 + hydrogen atom ([H]) | 83.5 |
| O-H | C=CCCC([O])c1ccc(C(F)(F)F)cc1 + hydrogen atom ([H]) | 106.3 |
| C-H | C=CCCC(O)c1[c]cc(C(F)(F)F)cc1 + hydrogen atom ([H]) | 113.0 |
| C-H | C=CCCC(O)c1c[c]c(C(F)(F)F)cc1 + hydrogen atom ([H]) | 114.0 |

CC#CC(O)CC(=O)O

| bond | radicals formed | bond dissociation enthalpy (kcal/mol) |
| --- | --- | --- |
| C-C | methyl radical ([CH3]) + [C]#CC(O)CC(=O)O | 125.9 |
| C-C | [C]#CC + O=C(O)C[CH]O | 117.8 |
| C-O | CC#C[CH]CC(=O)O + hydroxyl radical ([OH]) | 84.0 |
| C-C | CC#C[CH]O + [CH2]C(=O)O | 72.5 |
| C-C | [CH2]C(O)C#CC + O=[C]O | 95.3 |
| C-O | CC#CC(O)C[C]=O + hydroxyl radical ([OH]) | 110.2 |
| C-H | [CH2]C#CC(O)CC(=O)O + hydrogen atom ([H]) | 91.2 |
| C-H | CC#C[C](O)CC(=O)O + hydrogen atom ([H]) | 84.4 |
| O-H | CC#CC([O])CC(=O)O + hydrogen atom ([H]) | 109.2 |
| C-H | CC#CC(O)[CH]C(=O)O + hydrogen atom ([H]) | 97.0 |
| O-H | CC#CC(O)CC([O])=O + hydrogen atom ([H]) | 111.2 |

CC(=O)C(C)O

| bond | radicals formed | bond dissociation enthalpy (kcal/mol) |
| --- | --- | --- |
| C-C | methyl radical ([CH3]) + CC(O)[C]=O | 86.9 |
| C-C | acetyl radical (C[C]=O) + C[CH]O | 81.5 |
| C-C | CC(=O)[CH]O + methyl radical ([CH3]) | 72.3 |
| C-O | C[CH]C(C)=O + hydroxyl radical ([OH]) | 88.6 |
| C-H | [CH2]C(=O)C(C)O + hydrogen atom ([H]) | 96.4 |
| C-H | C[C](O)C(C)=O + hydrogen atom ([H]) | 78.5 |
| C-H | [CH2]C(O)C(C)=O + hydrogen atom ([H]) | 102.2 |
| O-H | CC(=O)C(C)[O] + hydrogen atom ([H]) | 106.9 |